Conformers (calculated, gas phase, atoms numbered as in the SMILES, hydrogens last, from a machine-learned potential, ±0.1 kcal/mol)

CC#CCBCC(=O)O:

conformer: shape | relative energy (kcal/mol)
- 1: C3-C4-B5-C6 93°; C4-B5-C6-C7 -145°; B5-C6-C7-O8 89°; C6-C7-O9-H18 176° | 0.00
- 2: C3-C4-B5-C6 93°; C4-B5-C6-C7 -155°; B5-C6-C7-O8 -93°; C6-C7-O9-H18 -178° | 1.32
- 3: C3-C4-B5-C6 -1°; C4-B5-C6-C7 -178°; B5-C6-C7-O8 91°; C6-C7-O9-H18 177° | 1.67
- 4: C3-C4-B5-C6 -180°; C4-B5-C6-C7 1°; B5-C6-C7-O8 89°; C6-C7-O9-H18 178° | 2.59

CC#CCBN:

- 1: C3-C4-B5-N6 -1°; C4-B5-N6-H13 0° | 0.00
- 2: C3-C4-B5-N6 119°; C4-B5-N6-H13 -180° | 2.83
- 3: C3-C4-B5-N6 118°; C4-B5-N6-H13 -179° | 2.83
- 4: C3-C4-B5-N6 115°; C4-B5-N6-H13 -1° | 2.84

CC#CCBNC(C)=O:

- 1: C3-C4-B5-N6 0°; C4-B5-N6-C7 179°; B5-N6-C7-C8 0° | 0.00
- 2: C3-C4-B5-N6 -1°; C4-B5-N6-C7 -179°; B5-N6-C7-C8 -180° | 2.12
- 3: C3-C4-B5-N6 -179°; C4-B5-N6-C7 180°; B5-N6-C7-C8 0° | 3.64
- 4: C3-C4-B5-N6 -179°; C4-B5-N6-C7 0°; B5-N6-C7-C8 -179° | 5.04

CC#CCBOC:

- 1: C3-C4-B5-O6 -126°; C4-B5-O6-C7 180° | 0.00
- 2: C3-C4-B5-O6 124°; C4-B5-O6-C7 -180° | 0.01
- 3: C3-C4-B5-O6 113°; C4-B5-O6-C7 -177° | 0.03
- 4: C3-C4-B5-O6 0°; C4-B5-O6-C7 180° | 0.15